Interaction energies, calculated (isolated molecules, molecules kept rigid in the shapes that they have in contact, zero with the same shapes far apart, ±0.004 eV)

BCF and chloroform (ClC(Cl)Cl), B···Cl

distance (Å)  interaction energy (eV)
2.16          -0.071
2.36          -0.185
2.56          -0.210
2.76          -0.195
2.96          -0.166
3.26          -0.119
3.56          -0.081
4.06          -0.040
4.56          -0.019
5.56          -0.003
6.56          0.000
8.56          0.001

C#CC[C@@H](N)F and hydrogen bromide (Br), N···Br

distance (Å)  interaction energy (eV)
2.86          -0.144
3.06          -0.298
3.26          -0.333
3.46          -0.313
3.66          -0.273
3.96          -0.206
4.26          -0.148
4.76          -0.083
5.26          -0.047
6.26          -0.016
7.26          -0.006
9.26          -0.001

ammonia (N) and glyoxal (O=CC=O), N···C

distance (Å)  interaction energy (eV)
2.46          -0.135
2.66          -0.208
2.86          -0.225
3.06          -0.215
3.26          -0.192
3.56          -0.152
3.86          -0.116
4.36          -0.073
4.86          -0.047
5.86          -0.020
6.86          -0.009
8.86          -0.004

BrC1=NCCO1 and aniline (Nc1ccccc1), Br···C

distance (Å)  interaction energy (eV)
3.56          -0.238
3.76          -0.342
3.96          -0.368
4.16          -0.353
4.36          -0.320
4.66          -0.260
4.96          -0.204
5.46          -0.132
5.96          -0.083
6.96          -0.034
7.96          -0.015
9.96          -0.004